# Calculated bond dissociation enthalpies of CC(C)c1nc([N+](=O)[O-])c[nH]1 (isolated molecules, 298.15 K, from a machine-learned potential, ±0.5 kcal/mol)

bond,radicals formed,bond dissociation enthalpy (kcal/mol)
C-H,CC(C)c1nc([N+](=O)[O-])[c][nH]1 + [H],122.7
C-C,C[CH]C + O=[N+]([O-])c1c[nH][c]n1,109.8
C-H,[CH2]C(C)c1nc([N+](=O)[O-])c[nH]1 + [H],101.7
N-H,CC(C)C1=NC([N+](=O)[O-])=C[N]1 + [H],97.4
C-H,C[C](C)c1nc([N+](=O)[O-])c[nH]1 + [H],85.5
C-C,[CH3] + C[CH]c1nc([N+](=O)[O-])c[nH]1,76.9
C-N,CC(C)c1n[c]c[nH]1 + O=[N+][O-],76.7